**Tautomeric equilibria (computed, gas phase, 298.15 K, ±1.5 kJ/mol)**

tautomer A: tautomer B, ΔH (A to B) (kJ/mol), ΔG (A to B) (kJ/mol)
COc1coc(=O)[nH]1: COc1coc(O)n1, 34, 36
CCC=C(O)CCl: CCCC(=O)CCl, -36, -36
CCCC(O)=CCl: CCCC(=O)CCl, -26, -28
ON=CC[SiH3]: O=NCC[SiH3], 69, 68
CN(CC=N)CCN: CN(C=CN)CCN, -10, -6
COOCC=C(O)O: COOCCC(=O)O, -89, -92
C=CN(C)C=CO: C=CN(C)CC=O, -20, -21
N=C(O)C1C=CNC=C1: NC(=O)C1C=CNC=C1, -47, -49
NC(O)=C1C=CNC=C1: NC(=O)C1C=CNC=C1, -65, -66
CSC1COC(=CO)C1: CSC1COC(C=O)C1, -24, -19